Computed positions (Å) and forces (eV/Å, ±0.009), distorted molecules. Atoms in the order of the SMILES, hydrogens last

O=C(O)N(c1ccc(Cl)cc1)[C@@H]1CO1

Energy above the relaxed shape: 1.273 eV

atom x y z Fx Fy Fz
O1 2.437 1.062 2.300 2.483 1.476 0.503
C2 1.408 0.672 1.876 -1.247 -1.670 1.315
O3 0.519 0.092 2.700 -0.025 0.354 2.603
N4 1.006 0.623 0.605 -0.414 -0.275 -0.768
C5 -0.213 -0.041 0.233 2.201 -1.159 -0.608
C6 -1.380 0.623 0.283 -2.879 -1.054 -0.578
C7 -2.587 0.008 -0.096 2.438 -2.336 -0.617
C8 -2.516 -1.327 -0.603 -3.307 2.829 0.449
Cl9 -4.060 -2.059 -1.173 1.431 0.377 0.482
C10 -1.330 -1.930 -0.681 0.918 -4.819 -1.600
C11 -0.164 -1.350 -0.271 -1.862 2.361 0.718
C12 1.992 0.956 -0.341 2.107 3.147 0.025
C13 1.642 1.075 -1.757 -0.901 2.342 -1.138
O14 2.383 0.032 -1.299 1.740 -2.801 0.579
H15 0.906 0.253 3.637 -0.920 -0.454 -2.372
H16 -1.482 1.591 0.617 0.290 2.023 0.789
H17 -3.486 0.503 -0.019 -1.736 0.956 0.088
H18 -1.300 -3.030 -1.094 0.007 2.296 0.808
H19 0.695 -1.874 -0.356 2.678 -1.310 -0.118
H20 2.875 1.638 0.110 -2.370 -1.862 -0.981
H21 2.155 1.810 -2.434 -0.604 -0.768 0.745
H22 0.627 0.780 -2.006 -0.029 0.346 -0.327

O=C[C@@H](F)CO

Energy above the relaxed shape: 1.299 eV

atom x y z Fx Fy Fz
O1 1.502 0.697 -1.099 0.591 0.701 1.005
C2 0.534 0.025 -1.340 -0.313 0.611 1.665
C3 -0.660 -0.164 -0.254 -0.561 1.302 -7.399
F4 -1.254 -1.368 -0.846 0.442 1.287 2.102
C5 -0.201 -0.141 1.121 -0.301 -6.987 -0.211
O6 0.292 0.982 1.533 2.436 4.398 0.419
H7 0.594 -0.410 -2.322 -1.281 -0.945 -0.531
H8 -1.395 0.703 -0.523 1.056 -1.500 0.774
H9 0.592 -0.997 1.158 -1.288 0.913 0.360
H10 -1.111 -0.502 1.619 0.494 0.355 1.000
H11 1.101 1.177 0.982 -1.276 -0.134 0.818